**Isomers (computed, isolated molecules, 298.15 K, from a machine-learned potential, ±0.3 kcal/mol)**

C11H21FN2:

isomer	relative enthalpy (kcal/mol)
NN[C@@H]1CCC[C@@H]1C[C@H]1CC[C@H](F)C1	0.0
NN[C@@H]1CCC[C@@H]1C[C@H]1CC[C@@H](F)C1	1.1
NN[C@@H]1CCC[C@@H]1C[C@@H]1CC[C@@H](F)C1	1.5
NN[C@@H]1CCC[C@@H]1C[C@@H]1CC[C@H](F)C1	2.1

C8H9FO2:

isomer	relative enthalpy (kcal/mol)
CC#CC(=O)/C=C/[C@@H](O)CF	0.0
CC#CC(=O)/C=C\[C@@H](O)CF	0.9

C10H13F2N3:

isomer	relative enthalpy (kcal/mol)
CN[C@@H]1C[C@](N)(C(F)F)c2ncccc21	0.0
CN[C@@H]1C[C@@](N)(C(F)F)c2ncccc21	0.9

C15H24N3O5P:

isomer	relative enthalpy (kcal/mol)
C#C[C@@]1(/C=N/O)C[C@H](N)CCC[C@@](C(=O)OC)([P@](C)C[N+](=O)[O-])C1	0.0
C#C[C@@]1(/C=N/O)C[C@@H](N)CCC[C@](C(=O)OC)([P@](C)C[N+](=O)[O-])C1	3.8
C#C[C@@]1(/C=N\O)C[C@@H](N)CCC[C@@](C(=O)OC)([P@@](C)C[N+](=O)[O-])C1	4.3
C#C[C@@]1(/C=N\O)C[C@@H](N)CCC[C@@](C(=O)OC)([P@](C)C[N+](=O)[O-])C1	5.6

C18H23N3OS:

isomer	relative enthalpy (kcal/mol)
C[C@@H]1SCCC[C@@]1(C(=O)Nc1cccc2cccnc12)N(C)C	0.0
C[C@@H]1SCCC[C@]1(C(=O)Nc1cccc2cccnc12)N(C)C	1.6

C12H19F2N4O2PS:

isomer	relative enthalpy (kcal/mol)
C[C@@H](O[C@@H]1CCC[C@@H]1NC(=O)C(F)(F)c1nnsn1)P(C)C	0.0
C[C@@H](O[C@H]1CCC[C@H]1NC(=O)C(F)(F)c1nnsn1)P(C)C	0.3
C[C@@H](O[C@@H]1CCC[C@H]1NC(=O)C(F)(F)c1nnsn1)P(C)C	1.8
C[C@@H](O[C@H]1CCC[C@@H]1NC(=O)C(F)(F)c1nnsn1)P(C)C	2.0